**Enthalpies of homolysis (computed, isolated molecules, 298.15 K, machine-learned potential, ±2 kJ/mol)**

CCN1CCN(C(C)(C)C)CC1

{"bond": "C-H", "radicals_formed": "[CH2]C(C)(C)N1CCN(CC)CC1 + hydrogen atom, [H]", "enthalpy_of_homolysis_kj_per_mol": 424}
{"bond": "C-H", "radicals_formed": "[CH2]CN1CCN(C(C)(C)C)CC1 + hydrogen atom, [H]", "enthalpy_of_homolysis_kj_per_mol": 423}
{"bond": "C-H", "radicals_formed": "CCN1[CH]CN(C(C)(C)C)CC1 + hydrogen atom, [H]", "enthalpy_of_homolysis_kj_per_mol": 390}
{"bond": "C-H", "radicals_formed": "C[CH]N1CCN(C(C)(C)C)CC1 + hydrogen atom, [H]", "enthalpy_of_homolysis_kj_per_mol": 386}
{"bond": "C-H", "radicals_formed": "CCN1C[CH]N(C(C)(C)C)CC1 + hydrogen atom, [H]", "enthalpy_of_homolysis_kj_per_mol": 385}
{"bond": "C-C", "radicals_formed": "methyl radical, [CH3] + [CH2]N1CCN(C(C)(C)C)CC1", "enthalpy_of_homolysis_kj_per_mol": 342}
{"bond": "C-C", "radicals_formed": "CCN1CCN([C](C)C)CC1 + methyl radical, [CH3]", "enthalpy_of_homolysis_kj_per_mol": 338}
{"bond": "C-N", "radicals_formed": "ethyl radical, [CH2]C + CC(C)(C)N1CC[N]CC1", "enthalpy_of_homolysis_kj_per_mol": 337}
{"bond": "C-N", "radicals_formed": "CCN1CC[N]CC1 + tert-butyl radical, C[C](C)C", "enthalpy_of_homolysis_kj_per_mol": 319}

CC(C)CSCC(N)=O

{"bond": "N-H", "radicals_formed": "CC(C)CSCC([NH])=O + hydrogen atom, [H]", "enthalpy_of_homolysis_kj_per_mol": 473}
{"bond": "C-H", "radicals_formed": "[CH2]C(C)CSCC(N)=O + hydrogen atom, [H]", "enthalpy_of_homolysis_kj_per_mol": 426}
{"bond": "C-N", "radicals_formed": "CC(C)CSC[C]=O + amino radical, [NH2]", "enthalpy_of_homolysis_kj_per_mol": 419}
{"bond": "C-H", "radicals_formed": "C[C](C)CSCC(N)=O + hydrogen atom, [H]", "enthalpy_of_homolysis_kj_per_mol": 397}
{"bond": "C-H", "radicals_formed": "CC(C)[CH]SCC(N)=O + hydrogen atom, [H]", "enthalpy_of_homolysis_kj_per_mol": 394}
{"bond": "C-H", "radicals_formed": "CC(C)CS[CH]C(N)=O + hydrogen atom, [H]", "enthalpy_of_homolysis_kj_per_mol": 374}
{"bond": "C-C", "radicals_formed": "methyl radical, [CH3] + C[CH]CSCC(N)=O", "enthalpy_of_homolysis_kj_per_mol": 365}
{"bond": "C-C", "radicals_formed": "isopropyl radical, C[CH]C + [CH2]SCC(N)=O", "enthalpy_of_homolysis_kj_per_mol": 343}
{"bond": "C-C", "radicals_formed": "[CH2]SCC(C)C + N[C]=O", "enthalpy_of_homolysis_kj_per_mol": 337}
{"bond": "C-S", "radicals_formed": "[CH2]C(C)C + NC(=O)C[S]", "enthalpy_of_homolysis_kj_per_mol": 315}
{"bond": "C-S", "radicals_formed": "CC(C)C[S] + [CH2]C(N)=O", "enthalpy_of_homolysis_kj_per_mol": 298}

ClCCCC(Cl)CCl

{"bond": "C-H", "radicals_formed": "ClCC[CH]C(Cl)CCl + hydrogen atom, [H]", "enthalpy_of_homolysis_kj_per_mol": 417}
{"bond": "C-H", "radicals_formed": "ClC[CH]CC(Cl)CCl + hydrogen atom, [H]", "enthalpy_of_homolysis_kj_per_mol": 413}
{"bond": "C-H", "radicals_formed": "Cl[CH]C(Cl)CCCCl + hydrogen atom, [H]", "enthalpy_of_homolysis_kj_per_mol": 409}
{"bond": "C-H", "radicals_formed": "Cl[CH]CCC(Cl)CCl + hydrogen atom, [H]", "enthalpy_of_homolysis_kj_per_mol": 407}
{"bond": "C-H", "radicals_formed": "ClCCC[C](Cl)CCl + hydrogen atom, [H]", "enthalpy_of_homolysis_kj_per_mol": 400}
{"bond": "C-C", "radicals_formed": "[CH2]CCl + [CH2]C(Cl)CCl", "enthalpy_of_homolysis_kj_per_mol": 375}
{"bond": "C-C", "radicals_formed": "[CH2]Cl + [CH2]CC(Cl)CCl", "enthalpy_of_homolysis_kj_per_mol": 372}
{"bond": "C-C", "radicals_formed": "[CH2]CCCl + Cl[CH]CCl", "enthalpy_of_homolysis_kj_per_mol": 370}
{"bond": "C-C", "radicals_formed": "Cl[CH]CCCCl + [CH2]Cl", "enthalpy_of_homolysis_kj_per_mol": 360}
{"bond": "C-Cl", "radicals_formed": "chlorine atom, [Cl] + [CH2]CCC(Cl)CCl", "enthalpy_of_homolysis_kj_per_mol": 354}
{"bond": "C-Cl", "radicals_formed": "ClC[CH]CCCCl + chlorine atom, [Cl]", "enthalpy_of_homolysis_kj_per_mol": 350}
{"bond": "C-Cl", "radicals_formed": "[CH2]C(Cl)CCCCl + chlorine atom, [Cl]", "enthalpy_of_homolysis_kj_per_mol": 349}